Isomers of C9H14O3 (computed, isolated molecules, 298.15 K, machine-learned potential, ±0.9 kJ/mol)

| isomer | ΔH relative to the lowest isomer listed (kJ/mol) |
| --- | --- |
| CC(C)[C@@H](O)/C=C\C(=O)[C@@H]1CO1 | 0.0 |
| CC(C)[C@@H](O)/C=C/C(=O)[C@@H]1CO1 | 0.7 |
| CC(C)[C@@H](O)/C=C/C(=O)[C@H]1CO1 | 1.6 |
| CC(C)[C@@H](O)/C=C\C(=O)[C@H]1CO1 | 2.8 |